## Reaction thermochemistry (computed, isolated molecules, 298.15 K, ±0.02 eV)

| reaction | type | reaction enthalpy (eV) |
| --- | --- | --- |
| OCc1ncno1 + ClCl ⇌ OC(Cl)c1ncno1 + Cl | chlorination of a saturated carbon | -1.285 |